Computed isomers (gas phase, 298.15 K)

C13H25ClN2O4P2 (±0.014 eV)

isomer: relative enthalpy (eV)
COC(=O)C[P@@](C)[C@@H]1NC[C@@H](Cl)[C@@](O)(C=O)[C@@H](P(C)C)CN1: 0.225
COC(=O)C[P@@](C)[C@@H]1NC[C@@H](Cl)[C@](O)(C=O)[C@@H](P(C)C)CN1: 0.165
COC(=O)C[P@@](C)[C@@H]1NC[C@H](P(C)C)[C@](O)(C=O)[C@@H](Cl)CN1: 0.101
COC(=O)C[P@@](C)[C@@H]1NC[C@H](P(C)C)[C@@](O)(C=O)[C@@H](Cl)CN1: 0.000

C8H16O (±0.008 eV)

CCO/C=C\C(C)(C)C: 0.090
CCO/C=C/C(C)(C)C: 0.000

C7H12F3N (±0.009 eV)

CC(C)(C)C/N=C\C(F)(F)F: 0.144
CC(C)(C)C/N=C/C(F)(F)F: 0.000

C13H14F3NO (±0.012 eV)

CN(C)CC(=O)/C=C\c1ccc(C(F)(F)F)cc1: 0.205
CN(C)CC(=O)/C=C/c1ccc(C(F)(F)F)cc1: 0.000

C17H30N4O2S (±0.04 eV)

OC[C@@H](CCCCN1COC[C@@H]2CCCCS[C@H]2C1)c1c[nH]nn1: 0.791
CC(C)(C)[C@@H]1C[C@@H]2NCC[C@@H](S(=O)(=O)c3cc[nH]n3)CC[C@H]2CN1: 0.000

C10H14N2O2S2 (±0.011 eV)

CS(=O)(=O)/C(=N\C1CCC1)SC1(C#N)CC1: 0.088
CS(=O)(=O)/C(=N/C1CCC1)SC1(C#N)CC1: 0.000

C5H4ClNS (±0.016 eV)

Sc1cc(Cl)ccn1: 0.061
Sc1cccc(Cl)n1: 0.000

C10H11FN2O (±0.01 eV)

CC(=O)N[C@@H]1N[C@@H]1c1ccc(F)cc1: 0.120
CC(=O)N[C@@H]1N[C@H]1c1ccc(F)cc1: 0.000